## Computed conformers (gas phase, atoms numbered as in the SMILES, hydrogens last, machine-learned potential, ±0.4 kJ/mol)

### C=C[C@H](Br)CC(C)(C)C

| conformer | shape | ΔE (kJ/mol) |
| --- | --- | --- |
| 1 | C1-C2-C3-Br4 -108°; C2-C3-C5-C6 -67°; C3-C5-C6-C7 -48° | 0.0 |
| 2 | C1-C2-C3-Br4 -115°; C2-C3-C5-C6 -151°; C3-C5-C6-C7 -58° | 4.0 |
| 3 | C1-C2-C3-Br4 116°; C2-C3-C5-C6 -153°; C3-C5-C6-C7 -59° | 7.8 |
| 4 | C1-C2-C3-Br4 117°; C2-C3-C5-C6 -156°; C3-C5-C6-C7 -63° | 7.8 |
| 5 | C1-C2-C3-Br4 112°; C2-C3-C5-C6 -91°; C3-C5-C6-C7 -67° | 8.4 |

### O=C(N[C@]12CCCC[C@H]1Cc1ncnnc12)c1c[nH]c([N+](=O)[O-])c1

| conformer | shape | ΔE (kJ/mol) |
| --- | --- | --- |
| 1 | O1-C2-N3-C4 -9°; C2-N3-C4-C5 -169°; O1-C2-C17-C18 8°; N19-C20-N21-O22 0°; N3 on C4 axial; C16 on C4 equatorial; C10 on C9 axial | 0.0 |
| 2 | O1-C2-N3-C4 3°; C2-N3-C4-C5 81°; O1-C2-C17-C18 -4°; N19-C20-N21-O22 0°; N3 on C4 axial; C16 on C4 equatorial; C10 on C9 axial | 5.5 |
| 3 | O1-C2-N3-C4 -10°; C2-N3-C4-C5 -168°; O1-C2-C17-C18 -164°; N19-C20-N21-O22 0°; N3 on C4 axial; C16 on C4 equatorial; C10 on C9 axial | 6.5 |
| 4 | O1-C2-N3-C4 -8°; C2-N3-C4-C5 -175°; O1-C2-C17-C18 3°; N19-C20-N21-O22 0° | 8.1 |
| 5 | O1-C2-N3-C4 1°; C2-N3-C4-C5 82°; O1-C2-C17-C18 169°; N19-C20-N21-O22 0°; N3 on C4 axial; C16 on C4 equatorial; C10 on C9 axial | 8.9 |

### O=S(=O)(NCS)c1ccccc1

| conformer | shape | ΔE (kJ/mol) |
| --- | --- | --- |
| 1 | O1-S2-N4-C5 51°; S2-N4-C5-S6 -176°; N4-C5-S6-H16 65°; O1-S2-C7-C8 -21° | 0.0 |
| 2 | O1-S2-N4-C5 -163°; S2-N4-C5-S6 -180°; N4-C5-S6-H16 63°; O1-S2-C7-C8 142° | 3.9 |
| 3 | O1-S2-N4-C5 49°; S2-N4-C5-S6 -180°; N4-C5-S6-H16 -88°; O1-S2-C7-C8 -19° | 5.6 |
| 4 | O1-S2-N4-C5 31°; S2-N4-C5-S6 180°; N4-C5-S6-H16 85°; O1-S2-C7-C8 -7° | 8.4 |
| 5 | O1-S2-N4-C5 -93°; S2-N4-C5-S6 178°; N4-C5-S6-H16 65°; O1-S2-C7-C8 168° | 10.4 |

### CC(=O)O[C@H](O)C(=O)OCCc1ccccc1

| conformer | shape | ΔE (kJ/mol) |
| --- | --- | --- |
| 1 | C1-C2-O4-C5 -175°; C2-O4-C5-O6 74°; O4-C5-O6-H22 -109°; O4-C5-C7-O8 135°; C5-C7-O9-C10 178°; hydrogen bond O6-H···O8 2.14 Å | 0.0 |
| 2 | C1-C2-O4-C5 175°; C2-O4-C5-O6 -89°; O4-C5-O6-H22 -89°; O4-C5-C7-O8 102°; C5-C7-O9-C10 176°; hydrogen bond O6-H···O8 2.14 Å | 2.7 |
| 3 | C1-C2-O4-C5 -176°; C2-O4-C5-O6 73°; O4-C5-O6-H22 -107°; O4-C5-C7-O8 136°; C5-C7-O9-C10 179°; hydrogen bond O6-H···O8 2.17 Å | 3.2 |
| 4 | C1-C2-O4-C5 176°; C2-O4-C5-O6 -89°; O4-C5-O6-H22 -87°; O4-C5-C7-O8 101°; C5-C7-O9-C10 177°; hydrogen bond O6-H···O8 2.16 Å | 3.3 |
| 5 | C1-C2-O4-C5 177°; C2-O4-C5-O6 69°; O4-C5-O6-H22 -78°; O4-C5-C7-O8 -40°; C5-C7-O9-C10 179°; hydrogen bond O6-H···O3 2.26 Å | 4.6 |

### O=C(NC[N+](=O)[O-])c1cccc(Br)c1

| conformer | shape | ΔE (kJ/mol) |
| --- | --- | --- |
| 1 | O1-C2-N3-C4 -9°; C2-N3-C4-N5 -76°; N3-C4-N5-O6 -11°; O1-C2-C8-C9 21° | 0.0 |
| 2 | O1-C2-N3-C4 -9°; C2-N3-C4-N5 -77°; N3-C4-N5-O6 172°; O1-C2-C8-C9 -159° | 0.9 |
| 3 | O1-C2-N3-C4 15°; C2-N3-C4-N5 86°; N3-C4-N5-O6 -176°; O1-C2-C8-C9 -147° | 2.5 |
| 4 | O1-C2-N3-C4 -4°; C2-N3-C4-N5 179°; N3-C4-N5-O6 14°; O1-C2-C8-C9 21° | 12.1 |
| 5 | O1-C2-N3-C4 -4°; C2-N3-C4-N5 180°; N3-C4-N5-O6 14°; O1-C2-C8-C9 -159° | 12.1 |

### C=C(CN)[C@H]1CCO[C@](N)(C/C=N\O)C1

| conformer | shape | ΔE (kJ/mol) |
| --- | --- | --- |
| 1 | C1-C2-C3-N4 124°; C2-C3-N4-H20 67°; C1-C2-C5-C6 7°; O8-C9-N10-H27 68°; O8-C9-C11-C12 -53°; C2 on C5 axial; N10 on C9 axial; C11 on C9 equatorial | 0.0 |
| 2 | C1-C2-C3-N4 110°; C2-C3-N4-H20 -60°; C1-C2-C5-C6 -11°; O8-C9-N10-H27 -51°; O8-C9-C11-C12 -54° | 1.1 |
| 3 | C1-C2-C3-N4 -118°; C2-C3-N4-H20 54°; C1-C2-C5-C6 -141°; O8-C9-N10-H27 72°; O8-C9-C11-C12 -178°; C2 on C5 axial; N10 on C9 axial; C11 on C9 equatorial | 7.8 |
| 4 | C1-C2-C3-N4 -114°; C2-C3-N4-H20 55°; C1-C2-C5-C6 -51°; O8-C9-N10-H27 -51°; O8-C9-C11-C12 -55° | 9.1 |
| 5 | C1-C2-C3-N4 -126°; C2-C3-N4-H20 -174°; C1-C2-C5-C6 -118°; O8-C9-N10-H27 171°; O8-C9-C11-C12 55° | 10.6 |